Computed bonds broken and formed (gas phase, 298.15 K, bond dissociation enthalpies in kJ/mol, from a machine-learned potential, ±2 kJ/mol)

CCc1cc(N)no1 + OO (hydrogen peroxide) → CCO (ethanol) + Nc1cc(O)on1
Broken: C-C in CCc1cc(N)no1 462.7, O-O in OO (hydrogen peroxide) 209.5
Formed: C-O in CCO (ethanol) 392.7, C-O in Nc1cc(O)on1 496.8
ΔH = 672.2 - 889.5 = -217.3 kJ/mol

CC(C)CNc1cccc(-c2ccccc2)c1 + ClCl (chlorine) → Clc1ccccc1 (chlorobenzene) + CC(C)CNc1cccc(Cl)c1
Broken: C-C in CC(C)CNc1cccc(-c2ccccc2)c1 493.3, Cl-Cl in ClCl (chlorine) 242.0
Formed: C-Cl in Clc1ccccc1 (chlorobenzene) 405.4, C-Cl in CC(C)CNc1cccc(Cl)c1 406.5
ΔH = 735.3 - 811.9 = -76.6 kJ/mol